Reaction energies (calculated, isolated molecules, 298.15 K, ±3 to 5 kJ/mol)

reaction: type, ΔH (kJ/mol)
C=Cc1cn[nH]n1 + C=CC=C -> C1=CCC(c2cn[nH]n2)CC1: Diels-Alder reaction with 1,3-butadiene, -157.8
CS(=O)(=O)C1CC(=O)N(C(F)(F)F)C1 + ClCl -> CS(=O)(=O)C1CN(C(F)(F)F)C(=O)C1Cl + Cl: chlorination of a saturated carbon, -104.6
C[Si](C)(CS(N)(=O)=O)c1oc(OCc2ccco2)nc1C(=O)O + O[N+](=O)[O-] -> C[Si](C)(CS(N)(=O)=O)c1oc(OCc2occc2[N+](=O)[O-])nc1C(=O)O + O: nitration of the aromatic ring with nitric acid, -109.6
C=C(C)C=CC1CC1c1ccc(OC)cc1 + C=CC=C -> C=C(C)C1CC=CCC1C1CC1c1ccc(OC)cc1: Diels-Alder reaction with 1,3-butadiene, -140.0